**Electron affinities of radicals, calculated (isolated molecules, 298.15 K, machine-learned potential, ±0.5 kcal/mol)**

| radical | anion | electron affinity (kcal/mol) |
| --- | --- | --- |
| [NH]C(N)NC(=O)c1ccccc1 | [NH-]C(N)NC(=O)c1ccccc1 | 39.4 |
| NC(N)[N]C(=O)c1ccccc1 | NC(N)[N-]C(=O)c1ccccc1 | 72.0 |
| CSC1C[CH]C(=O)C(C(C)(C)C)C1 | CSC1C[CH-]C(=O)C(C(C)(C)C)C1 | 45.6 |
| CSC1CCC(=O)[C](C(C)(C)C)C1 | CSC1CCC(=O)[C-](C(C)(C)C)C1 | 42.6 |
| COCCC(=C=O)C([NH])=O | COCCC(=C=O)C([NH-])=O | 69.8 |
| CCCC=C[CH]C#N | CCCC=C[CH-]C#N | 37.1 |
| CC(C)(C)c1cc([O])n[nH]1 | CC(C)(C)c1cc([O-])n[nH]1 | 43.5 |
| CC(C)(C)C1=CC(O)=N[N]1 | CC(C)(C)c1cc(O)n[n-]1 | 58.7 |